# Reaction enthalpies from bond strengths, calculated (isolated molecules, 298.15 K, bond dissociation enthalpies in kcal/mol, machine-learned potential, ±0.5 kcal/mol)

CC(=O)OCOCC(F)(F)F + [H][H] -> CC=O + OCOCC(F)(F)F
Broken: C-O in CC(=O)OCOCC(F)(F)F 96.9, H-H in [H][H] 104.1
Formed: C-H in CC=O 89.1, O-H in OCOCC(F)(F)F 105.2
ΔH = 201.0 - 194.3 = 6.7 kcal/mol

CCc1cccc2cc(NC(C)=O)[nH]c12 + Cl -> CCCl + CC(=O)Nc1cc2ccccc2[nH]1
Broken: C-C in CCc1cccc2cc(NC(C)=O)[nH]c12 103.8, Cl-H in Cl 103.0
Formed: C-Cl in CCCl 84.7, C-H in CC(=O)Nc1cc2ccccc2[nH]1 113.7
ΔH = 206.8 - 198.4 = 8.4 kcal/mol

CC=CS(C)(=O)=O + O -> CS(=O)(=O)C=CO + C
Broken: C-C in CC=CS(C)(=O)=O 103.0, O-H in O 118.6
Formed: C-O in CS(=O)(=O)C=CO 116.2, C-H in C 104.7
ΔH = 221.6 - 220.9 = 0.7 kcal/mol